Effects of one substituent, computed (isolated molecules, 298.15 K, from a machine-learned potential, ±2 kJ/mol):

**Bond dissociation enthalpy**

| substituent | molecule | product | bond dissociation enthalpy (kJ/mol) |
| --- | --- | --- | --- |
| ethynyl | C#CC(C)CCN | C#C[C](C)CCN + [H] | 363 |
| cyano | CC(C#N)CCN | C[C](C#N)CCN + [H] | 377 |
| phosphonooxy | CC(CCN)OP(=O)(O)O | C[C](CCN)OP(=O)(O)O + [H] | 402 |
| isopropyl | CC(C)C(C)CCN | C[C](CCN)C(C)C + [H] | 403 |
| methylsulfonyl | CC(CCN)S(C)(=O)=O | C[C](CCN)S(C)(=O)=O + [H] | 403 |

| substituent | molecule | product | bond dissociation enthalpy (kJ/mol) |
| --- | --- | --- | --- |
| cyclopropyl | CN(C)c1ccc(C2CC2)[nH]1 | CN(C)C1=CC=C(C2CC2)[N]1 + [H] | 302 |
| methyl | Cc1ccc(N(C)C)[nH]1 | CC1=CC=C(N(C)C)[N]1 + [H] | 312 |
| benzyl | CN(C)c1ccc(Cc2ccccc2)[nH]1 | CN(C)C1=CC=C(Cc2ccccc2)[N]1 + [H] | 314 |
| trifluoromethyl | CN(C)c1ccc(C(F)(F)F)[nH]1 | CN(C)C1=CC=C(C(F)(F)F)[N]1 + [H] | 321 |
| methoxycarbonyl | COC(=O)c1ccc(N(C)C)[nH]1 | COC(=O)C1=CC=C(N(C)C)[N]1 + [H] | 338 |

**Deprotonation enthalpy**

| substituent | molecule | product | deprotonation enthalpy (kJ/mol) |
| --- | --- | --- | --- |
| trifluoromethyl | O=C(CN[N+](=O)[O-])OCC(F)(F)F | O=C([CH-]N[N+](=O)[O-])OCC(F)(F)F | 1426 |
| fluoro | O=C(CN[N+](=O)[O-])OCF | O=C([CH-]N[N+](=O)[O-])OCF | 1429 |
| phenyl | O=C(CN[N+](=O)[O-])OCc1ccccc1 | O=C([CH-]N[N+](=O)[O-])OCc1ccccc1 | 1452 |
| amino | NCOC(=O)CN[N+](=O)[O-] | NCOC(=O)[CH-]N[N+](=O)[O-] | 1459 |
| H | COC(=O)CN[N+](=O)[O-] | COC(=O)[CH-]N[N+](=O)[O-] | 1462 |